# Reaction enthalpies from bond strengths, calculated (isolated molecules, 298.15 K, bond dissociation enthalpies in kcal/mol, from a machine-learned potential, ±0.5 kcal/mol)

C=C=CCC(N)=O + hydrogen fluoride (F) → NC(=O)CF + allene (C=C=C)
Broken: C-C in C=C=CCC(N)=O 75.6, F-H in hydrogen fluoride (F) 136.3
Formed: C-F in NC(=O)CF 108.8, C-H in allene (C=C=C) 90.6
ΔH = 211.9 - 199.4 = 12.5 kcal/mol